**Proton affinities, computed (gas phase, 298.15 K, from a machine-learned potential, ±0.02 eV)**

CSC(O)S:

{"ion_formed": "C[SH+]C(O)S", "atom": "S", "proton_affinity_ev": 8.455}

FC(F)C#CCC1CO1:

{"ion_formed": "FC(F)C#CCC1C[OH+]1", "atom": "O", "proton_affinity_ev": 8.261}

CC1CN(P(C)C)CN1:

{"ion_formed": "CC1CN([PH+](C)C)CN1", "atom": "P", "proton_affinity_ev": 10.222}
{"ion_formed": "CC1C[NH+](P(C)C)CN1", "atom": "N", "proton_affinity_ev": 9.954}
{"ion_formed": "CC1CN(P(C)C)C[NH2+]1", "atom": "N", "proton_affinity_ev": 9.898}

C=CN(C)CC(N)=O:

{"ion_formed": "C=C[NH+](C)CC(N)=O", "atom": "N", "proton_affinity_ev": 9.633}
{"ion_formed": "C=CN(C)CC(N)=[OH+]", "atom": "O", "proton_affinity_ev": 9.288}

OCCC(CO)C1CC1:

{"ion_formed": "OCCC(C[OH2+])C1CC1", "atom": "O", "proton_affinity_ev": 9.284}